**Conformers, calculated (gas phase, atoms numbered as in the SMILES, hydrogens last, machine-learned potential, ±0.4 kJ/mol)**

**CP(C)[C@H]1[C@H]([N+](=O)[O-])[C@@H](O)[C@@H](C(=O)O)[C@@]1(OCCl)C(=O)O**

| conformer | shape | ΔE (kJ/mol) |
| --- | --- | --- |
| 1 | C1-P2-C4-C5 -21°; C4-C5-N6-O7 -57°; C5-C9-O10-H31 66°; C9-C11-C12-O13 9°; C11-C12-O14-H33 -179°; hydrogen bond O10-H···O13 1.97 Å | 0.00 |
| 2 | C1-P2-C4-C5 70°; C4-C5-N6-O7 137°; C5-C9-O10-H31 -96°; C9-C11-C12-O13 117°; C11-C12-O14-H33 -180° | 2.55 |
| 3 | C1-P2-C4-C5 -18°; C4-C5-N6-O7 -57°; C5-C9-O10-H31 65°; C9-C11-C12-O13 11°; C11-C12-O14-H33 180°; hydrogen bond O10-H···O13 2.00 Å | 3.65 |
| 4 | C1-P2-C4-C5 -171°; C4-C5-N6-O7 -61°; C5-C9-O10-H31 -170°; C9-C11-C12-O13 128°; C11-C12-O14-H33 -178° | 13.74 |
| 5 | C1-P2-C4-C5 -179°; C4-C5-N6-O7 -55°; C5-C9-O10-H31 54°; C9-C11-C12-O13 -72°; C11-C12-O14-H33 -177°; hydrogen bond O10-H···O20 1.87 Å; hydrogen bond O21-H···O16 1.86 Å | 15.43 |

**CC(=O)N[C@H](O)CS**

| conformer | shape | ΔE (kJ/mol) |
| --- | --- | --- |
| 1 | C1-C2-N4-C5 175°; C2-N4-C5-O6 -59°; N4-C5-O6-H14 65°; N4-C5-C7-S8 -174°; C5-C7-S8-H17 -56°; hydrogen bond O6-H···O3 2.17 Å | 0.00 |
| 2 | C1-C2-N4-C5 170°; C2-N4-C5-O6 -162°; N4-C5-O6-H14 -85°; N4-C5-C7-S8 69°; C5-C7-S8-H17 -68° | 2.13 |
| 3 | C1-C2-N4-C5 174°; C2-N4-C5-O6 -61°; N4-C5-O6-H14 65°; N4-C5-C7-S8 -70°; C5-C7-S8-H17 58°; hydrogen bond O6-H···O3 2.22 Å | 3.32 |
| 4 | C1-C2-N4-C5 -175°; C2-N4-C5-O6 49°; N4-C5-O6-H14 -55°; N4-C5-C7-S8 -172°; C5-C7-S8-H17 -54°; hydrogen bond O6-H···O3 2.01 Å | 4.09 |
| 5 | C1-C2-N4-C5 174°; C2-N4-C5-O6 -159°; N4-C5-O6-H14 -168°; N4-C5-C7-S8 176°; C5-C7-S8-H17 68° | 5.93 |

17
CC(=O)N[C@H](O)CS conformer 1, 0.00 kJ/mol
C 1.007 -1.674 2.083
C 0.920 -1.086 0.701
O 1.775 -1.287 -0.149
N -0.173 -0.323 0.430
C -0.254 0.349 -0.855
O 0.827 1.223 -1.050
C -1.527 1.163 -0.908
S -1.824 1.896 -2.531
H 1.032 -2.758 1.995
H 0.175 -1.386 2.721
H 1.943 -1.355 2.537
H -0.737 0.006 1.193
H -0.256 -0.420 -1.628
H 1.611 0.662 -1.083
H -1.488 1.942 -0.146
H -2.383 0.519 -0.711
H -0.649 2.531 -2.599

17
CC(=O)N[C@H](O)CS conformer 2, 2.13 kJ/mol
C -0.520 -0.341 -2.592
C 0.295 -0.263 -1.327
O 1.497 -0.053 -1.338
N -0.390 -0.428 -0.162
C 0.312 -0.596 1.106
O -0.580 -1.142 2.030
C 0.912 0.719 1.586
S -0.350 1.913 2.100
H -0.335 0.555 -3.180
H -1.587 -0.438 -2.406
H -0.176 -1.195 -3.171
H -1.322 -0.802 -0.188
H 1.122 -1.313 0.965
H -1.074 -0.401 2.407
H 1.549 1.139 0.814
H 1.509 0.528 2.476
H -0.862 2.119 0.881

17
CC(=O)N[C@H](O)CS conformer 3, 3.32 kJ/mol
C 1.650 0.569 2.016
C 1.261 -0.152 0.754
O 2.002 -0.953 0.205
N 0.025 0.123 0.249
C -0.335 -0.440 -1.038
O 0.518 0.010 -2.061
C -1.739 -0.023 -1.414
S -3.029 -0.792 -0.407
H 1.884 -0.172 2.776
H 0.870 1.230 2.385
H 2.553 1.144 1.822
H -0.431 0.968 0.549
H -0.271 -1.524 -0.940
H 1.390 -0.342 -1.845
H -1.928 -0.357 -2.431
H -1.825 1.063 -1.401
H -2.597 -0.353 0.780

17
CC(=O)N[C@H](O)CS conformer 4, 4.09 kJ/mol
C -2.277 1.140 1.077
C -0.885 0.819 0.603
O -0.021 1.683 0.505
N -0.631 -0.478 0.299
C 0.713 -0.925 -0.057
O 1.664 -0.463 0.859
C 1.044 -0.509 -1.486
S 2.599 -1.233 -2.059
H -2.219 1.471 2.112
H -2.958 0.295 1.007
H -2.661 1.966 0.484
H -1.323 -1.168 0.525
H 0.719 -2.011 0.010
H 1.552 0.498 0.883
H 1.070 0.575 -1.557
H 0.277 -0.884 -2.162
H 3.338 -0.776 -1.042

**NCc1ncc2nccnc2c1/N=N/c1ccccc1**

| conformer | shape | ΔE (kJ/mol) |
| --- | --- | --- |
| 1 | H21-N1-C2-C3 59°; N1-C2-C3-N4 -88°; C11-C12-N13-N14 139°; N13-N14-C15-C16 -167° | 0.00 |
| 2 | H21-N1-C2-C3 48°; N1-C2-C3-N4 -39°; C11-C12-N13-N14 -137°; N13-N14-C15-C16 -14° | 5.38 |
| 3 | H21-N1-C2-C3 50°; N1-C2-C3-N4 -40°; C11-C12-N13-N14 -133°; N13-N14-C15-C16 1° | 5.40 |
| 4 | H21-N1-C2-C3 171°; N1-C2-C3-N4 -39°; C11-C12-N13-N14 -138°; N13-N14-C15-C16 -7° | 8.11 |